Calculated enthalpies of isomers (isolated molecules, 298.15 K):

C7H9BBrN5O5 (±1.2 kJ/mol):

isomer,ΔH relative to the lowest isomer listed (kJ/mol)
NCOB(O)c1c(/C(Br)=N/O)cc(N)nc1[N+](=O)[O-],0
NCOB(O)c1c(/C(Br)=N\O)cc(N)nc1[N+](=O)[O-],20

C19H21N (±4 kJ/mol):

isomer,ΔH relative to the lowest isomer listed (kJ/mol)
CNc1ccc(C(C)(C)C)c2c1ccc1ccccc12,0
C(=C\c1nccc2c1CCCCCC2)/c1ccccc1,16